Conformers, calculated (gas phase, atoms numbered as in the SMILES, hydrogens last, ±0.1 kcal/mol)

**CO[C@@H]1C[C@@H]1COc1cnc(N)nc1**

conformer  shape                                                                                          relative energy (kcal/mol)
1          C1-O2-C3-C4 159°; C4-C5-C6-O7 -159°; C5-C6-O7-C8 180°; C6-O7-C8-C9 -2°; N10-C11-N12-H25 -160°  0.00
2          C1-O2-C3-C4 -81°; C4-C5-C6-O7 82°; C5-C6-O7-C8 178°; C6-O7-C8-C9 3°; N10-C11-N12-H25 160°      1.04
3          C1-O2-C3-C4 -81°; C4-C5-C6-O7 -161°; C5-C6-O7-C8 -179°; C6-O7-C8-C9 -3°; N10-C11-N12-H25 -21°  1.18

**CO[C@@H]1C[C@H]1COc1cnc(N)nc1**

conformer  shape                                                                                           relative energy (kcal/mol)
1          C1-O2-C3-C4 152°; C4-C5-C6-O7 153°; C5-C6-O7-C8 177°; C6-O7-C8-C9 5°; N10-C11-N12-H25 21°       0.00
2          C1-O2-C3-C4 151°; C4-C5-C6-O7 142°; C5-C6-O7-C8 71°; C6-O7-C8-C9 -174°; N10-C11-N12-H25 -161°   0.48
3          C1-O2-C3-C4 151°; C4-C5-C6-O7 147°; C5-C6-O7-C8 74°; C6-O7-C8-C9 -176°; N10-C11-N12-H25 -22°    0.52
4          C1-O2-C3-C4 152°; C4-C5-C6-O7 -78°; C5-C6-O7-C8 -179°; C6-O7-C8-C9 -1°; N10-C11-N12-H25 21°     0.66
5          C1-O2-C3-C4 -82°; C4-C5-C6-O7 -80°; C5-C6-O7-C8 -179°; C6-O7-C8-C9 178°; N10-C11-N12-H25 -161°  0.68

**CO[C@@H]1C[C@H]1N(C)CSc1nc(C(C)(C)C)ns1**

conformer  shape                                                                                        relative energy (kcal/mol)
1          C1-O2-C3-C4 -77°; C4-C5-N6-C7 -84°; C5-N6-C8-S9 59°; N6-C8-S9-C10 -94°; C8-S9-C10-N11 -39°   0.00
2          C1-O2-C3-C4 151°; C4-C5-N6-C7 153°; C5-N6-C8-S9 -64°; N6-C8-S9-C10 -93°; C8-S9-C10-N11 -15°  0.15
3          C1-O2-C3-C4 152°; C4-C5-N6-C7 154°; C5-N6-C8-S9 -65°; N6-C8-S9-C10 91°; C8-S9-C10-N11 31°    1.22
4          C1-O2-C3-C4 151°; C4-C5-N6-C7 153°; C5-N6-C8-S9 -66°; N6-C8-S9-C10 93°; C8-S9-C10-N11 26°    1.27
5          C1-O2-C3-C4 152°; C4-C5-N6-C7 -81°; C5-N6-C8-S9 66°; N6-C8-S9-C10 179°; C8-S9-C10-N11 3°     1.92